## Electron affinities of radicals (computed, isolated molecules, 298.15 K, from a machine-learned potential, ±0.02 eV)

{"radical": "[CH2]C(=O)OCC(=O)OCF", "anion": "[CH2-]C(=O)OCC(=O)OCF", "electron_affinity_ev": 2.199}
{"radical": "CC(=O)O[CH]C(=O)OCF", "anion": "CC(=O)O[CH-]C(=O)OCF", "electron_affinity_ev": 2.240}
{"radical": "[CH2]C(=O)OCC(=O)OCN(C)C", "anion": "[CH2-]C(=O)OCC(=O)OCN(C)C", "electron_affinity_ev": 2.159}
{"radical": "CC(=O)O[CH]C(=O)OCN(C)C", "anion": "CC(=O)O[CH-]C(=O)OCN(C)C", "electron_affinity_ev": 1.905}
{"radical": "[CH2]C(=O)OCC(=O)OCO", "anion": "[CH2-]C(=O)OCC(=O)OCO", "electron_affinity_ev": 2.182}
{"radical": "CC(=O)O[CH]C(=O)OCO", "anion": "CC(=O)O[CH-]C(=O)OCO", "electron_affinity_ev": 2.200}
{"radical": "[CH2]C(=O)OCC(=O)OCS", "anion": "[CH2-]C(=O)OCC(=O)OCS", "electron_affinity_ev": 2.165}
{"radical": "CC(=O)O[CH]C(=O)OCS", "anion": "CC(=O)O[CH-]C(=O)OCS", "electron_affinity_ev": 2.071}
{"radical": "CC(=O)OCC(=O)OC[S]", "anion": "CC(=O)OCC(=O)OC[S-]", "electron_affinity_ev": 2.599}
{"radical": "[CH2]C(=O)OCC(=O)OCc1ccccc1", "anion": "[CH2-]C(=O)OCC(=O)OCc1ccccc1", "electron_affinity_ev": 2.205}
{"radical": "CC(=O)O[CH]C(=O)OCc1ccccc1", "anion": "CC(=O)O[CH-]C(=O)OCc1ccccc1", "electron_affinity_ev": 2.013}
{"radical": "[CH2]C(=O)OCOC(=O)CC(C)(C)C", "anion": "[CH2-]C(=O)OCOC(=O)CC(C)(C)C", "electron_affinity_ev": 2.211}
{"radical": "CC(=O)OCOC(=O)[CH]C(C)(C)C", "anion": "CC(=O)OCOC(=O)[CH-]C(C)(C)C", "electron_affinity_ev": 2.076}